**Calculated reaction thermochemistry (isolated molecules, 298.15 K, machine-learned potential, ±0.02 eV)**

{"reaction": "C=CN(C)CO + O -> CN(CO)CCO", "type": "addition of water to the C=C bond", "reaction_enthalpy_ev": -0.208}
{"reaction": "C=CN(C)CO -> C=CN(C)C=O + [H][H]", "type": "loss of hydrogen from the alcohol", "reaction_enthalpy_ev": 0.033}
{"reaction": "C=CN(C)COC + O -> COCN(C)C(C)O", "type": "addition of water to the C=C bond", "reaction_enthalpy_ev": -0.503}
{"reaction": "C=CN(C)COC + Cl -> COCN(C)CCCl", "type": "addition of hydrogen chloride to the C=C bond", "reaction_enthalpy_ev": -0.343}
{"reaction": "C=CN(C)COC(F)(F)F + Cl -> CC(Cl)N(C)COC(F)(F)F", "type": "addition of hydrogen chloride to the C=C bond", "reaction_enthalpy_ev": -0.611}
{"reaction": "C=CN(C)COC(F)(F)F + ClCl -> C=CN(CCl)COC(F)(F)F + Cl", "type": "chlorination of a saturated carbon", "reaction_enthalpy_ev": -1.258}
{"reaction": "C=CN(C)CS(C)(=O)=O + [H][H] -> CCN(C)CS(C)(=O)=O", "type": "hydrogenation of the C=C bond", "reaction_enthalpy_ev": -0.983}
{"reaction": "C=CN(C)CS(C)(=O)=O + Br -> CC(Br)N(C)CS(C)(=O)=O", "type": "addition of hydrogen bromide to the C=C bond", "reaction_enthalpy_ev": -0.783}